**Computed conformers (gas phase, atoms numbered as in the SMILES, hydrogens last, ±0.4 kJ/mol)**

**O=C(Nc1cnc(Br)c(C(F)F)c1)Nc1c[nH]nn1**

conformer	shape	relative energy (kJ/mol)
1	O1-C2-N3-C4 -1°; C2-N3-C4-C5 -176°; C7-C9-C10-F11 162°; O1-C2-N14-C15 179°; C2-N14-C15-C16 -179°; hydrogen bond N3-H···N19 1.89 Å	0.0
2	O1-C2-N3-C4 1°; C2-N3-C4-C5 0°; C7-C9-C10-F11 162°; O1-C2-N14-C15 -179°; C2-N14-C15-C16 180°; hydrogen bond N3-H···N19 1.89 Å	1.6
3	O1-C2-N3-C4 2°; C2-N3-C4-C5 168°; C7-C9-C10-F11 78°; O1-C2-N14-C15 1°; C2-N14-C15-C16 -4°	6.7
4	O1-C2-N3-C4 1°; C2-N3-C4-C5 -2°; C7-C9-C10-F11 -80°; O1-C2-N14-C15 0°; C2-N14-C15-C16 0°	8.2
5	O1-C2-N3-C4 0°; C2-N3-C4-C5 -1°; C7-C9-C10-F11 -60°; O1-C2-N14-C15 -179°; C2-N14-C15-C16 179°; hydrogen bond N3-H···N19 1.89 Å	13.4

**c1cc(CN[C@H]2CCC[C@H]3CSCC[C@H]3C2)nnn1**

conformer	shape	relative energy (kJ/mol)
1	C2-C3-C4-N5 -25°; C3-C4-N5-C6 163°; C4-N5-C6-C7 60°; C9 on C10 axial; C16 on C15 equatorial	0.0
2	C2-C3-C4-N5 -118°; C3-C4-N5-C6 -173°; C4-N5-C6-C7 71°; C9 on C10 axial; C16 on C15 equatorial	3.5
3	C2-C3-C4-N5 -83°; C3-C4-N5-C6 180°; C4-N5-C6-C7 -69°; C9 on C10 axial; C16 on C15 equatorial	6.3
4	C2-C3-C4-N5 29°; C3-C4-N5-C6 77°; C4-N5-C6-C7 67°	8.0
5	C2-C3-C4-N5 -77°; C3-C4-N5-C6 -51°; C4-N5-C6-C7 166°	8.8

**c1cc(CN[C@H]2CCC[C@@H]3CSCC[C@H]3C2)nnn1**

conformer	shape	relative energy (kJ/mol)
1	C2-C3-C4-N5 28°; C3-C4-N5-C6 97°; C4-N5-C6-C7 166°; C9 on C10 equatorial; C16 on C15 equatorial	0.0
2	C2-C3-C4-N5 129°; C3-C4-N5-C6 -60°; C4-N5-C6-C7 156°; C9 on C10 equatorial; C16 on C15 equatorial	0.2
3	C2-C3-C4-N5 -138°; C3-C4-N5-C6 58°; C4-N5-C6-C7 67°; C9 on C10 equatorial; C16 on C15 equatorial	2.5
4	C2-C3-C4-N5 -29°; C3-C4-N5-C6 165°; C4-N5-C6-C7 56°; C9 on C10 equatorial; C16 on C15 equatorial	4.1
5	C2-C3-C4-N5 -63°; C3-C4-N5-C6 -177°; C4-N5-C6-C7 168°; C9 on C10 equatorial; C16 on C15 equatorial	5.1

**Cc1cc(OC(C)(C)NN)cc(F)n1**

conformer	shape	relative energy (kJ/mol)
1	C3-C4-O5-C6 110°; C4-O5-C6-C7 -173°; O5-C6-N9-N10 49°; C6-N9-N10-H26 -23°	0.0
2	C3-C4-O5-C6 -74°; C4-O5-C6-C7 -172°; O5-C6-N9-N10 48°; C6-N9-N10-H26 -22°	1.9
3	C3-C4-O5-C6 -171°; C4-O5-C6-C7 -72°; O5-C6-N9-N10 -56°; C6-N9-N10-H26 32°	6.9
4	C3-C4-O5-C6 -90°; C4-O5-C6-C7 -65°; O5-C6-N9-N10 -54°; C6-N9-N10-H26 32°	11.3

**NC(=O)[C@H](Br)CBr**

conformer	shape	relative energy (kJ/mol)
1	H8-N1-C2-O3 -174°; N1-C2-C4-Br5 6°; C2-C4-C6-Br7 63°	0.0
2	H8-N1-C2-O3 -11°; N1-C2-C4-Br5 -87°; C2-C4-C6-Br7 -72°	0.4
3	H8-N1-C2-O3 2°; N1-C2-C4-Br5 3°; C2-C4-C6-Br7 -166°	2.5
4	H8-N1-C2-O3 159°; N1-C2-C4-Br5 57°; C2-C4-C6-Br7 -61°	5.0

**CC(C)(C)c1snnc1C#N**

conformer	shape	relative energy (kJ/mol)
1	C1-C2-C5-S6 0°	0.0
2	C1-C2-C5-S6 179°	7.3